Conformers (calculated, gas phase, atoms numbered as in the SMILES, hydrogens last, machine-learned potential, ±0.004 eV):

**C=C[C@@H]1CCC[C@H](S)O1**

| conformer | shape | energy above the lowest (eV) |
| --- | --- | --- |
| 1 | C1-C2-C3-C4 122°; C6-C7-S8-H21 -52°; C2 on C3 equatorial; S8 on C7 equatorial | 0.000 |
| 2 | C1-C2-C3-C4 -112°; C6-C7-S8-H21 176°; C2 on C3 equatorial; S8 on C7 equatorial | 0.014 |
| 3 | C1-C2-C3-C4 -11°; C6-C7-S8-H21 -54°; C2 on C3 equatorial; S8 on C7 equatorial | 0.032 |
| 4 | C1-C2-C3-C4 120°; C6-C7-S8-H21 62°; C2 on C3 equatorial; S8 on C7 equatorial | 0.079 |
| 5 | C1-C2-C3-C4 -112°; C6-C7-S8-H21 61°; C2 on C3 equatorial; S8 on C7 equatorial | 0.093 |

**CCOc1nn[nH]c1C(F)(F)F**

| conformer | shape | energy above the lowest (eV) |
| --- | --- | --- |
| 1 | C1-C2-O3-C4 179°; C2-O3-C4-N5 1°; N7-C8-C9-F10 120° | 0.000 |
| 2 | C1-C2-O3-C4 79°; C2-O3-C4-N5 3°; N7-C8-C9-F10 121° | 0.014 |
| 3 | C1-C2-O3-C4 -66°; C2-O3-C4-N5 146°; N7-C8-C9-F10 129° | 0.178 |

**C=C(/C=C/c1ccc(C)cc1)OC(F)(F)F**

| conformer | shape | energy above the lowest (eV) |
| --- | --- | --- |
| 1 | C1-C2-C3-C4 179°; C3-C4-C5-C6 -6°; C1-C2-O12-C13 0°; C2-O12-C13-F14 61° | 0.000 |
| 2 | C1-C2-C3-C4 180°; C3-C4-C5-C6 -2°; C1-C2-O12-C13 -2°; C2-O12-C13-F14 62° | 0.001 |
| 3 | C1-C2-C3-C4 179°; C3-C4-C5-C6 6°; C1-C2-O12-C13 77°; C2-O12-C13-F14 52° | 0.021 |
| 4 | C1-C2-C3-C4 31°; C3-C4-C5-C6 -171°; C1-C2-O12-C13 7°; C2-O12-C13-F14 177° | 0.112 |

**C=C(/C=C\c1ccc(C)cc1)OC(F)(F)F**

| conformer | shape | energy above the lowest (eV) |
| --- | --- | --- |
| 1 | C1-C2-C3-C4 -157°; C3-C4-C5-C6 40°; C1-C2-O12-C13 20°; C2-O12-C13-F14 173° | 0.000 |
| 2 | C1-C2-C3-C4 41°; C3-C4-C5-C6 -141°; C1-C2-O12-C13 -121°; C2-O12-C13-F14 -71° | 0.017 |
| 3 | C1-C2-C3-C4 -40°; C3-C4-C5-C6 137°; C1-C2-O12-C13 121°; C2-O12-C13-F14 -170° | 0.018 |
| 4 | C1-C2-C3-C4 43°; C3-C4-C5-C6 42°; C1-C2-O12-C13 1°; C2-O12-C13-F14 60° | 0.020 |
| 5 | C1-C2-C3-C4 -40°; C3-C4-C5-C6 137°; C1-C2-O12-C13 -2°; C2-O12-C13-F14 63° | 0.021 |

**COc1ccc([C@@H](O)C(=O)CS(C)(=O)=O)cc1**

| conformer | shape | energy above the lowest (eV) |
| --- | --- | --- |
| 1 | C1-O2-C3-C4 -179°; C5-C6-C7-O8 171°; C6-C7-O8-H24 171°; C6-C7-C9-O10 89°; C7-C9-C11-S12 -97°; hydrogen bond O8-H···O15 1.96 Å | 0.000 |
| 2 | C1-O2-C3-C4 -1°; C5-C6-C7-O8 169°; C6-C7-O8-H24 170°; C6-C7-C9-O10 89°; C7-C9-C11-S12 -97°; hydrogen bond O8-H···O15 1.96 Å | 0.008 |
| 3 | C1-O2-C3-C4 179°; C5-C6-C7-O8 -48°; C6-C7-O8-H24 130°; C6-C7-C9-O10 -127°; C7-C9-C11-S12 90°; hydrogen bond O8-H···O10 2.01 Å | 0.032 |
| 4 | C1-O2-C3-C4 180°; C5-C6-C7-O8 -43°; C6-C7-O8-H24 130°; C6-C7-C9-O10 -127°; C7-C9-C11-S12 87°; hydrogen bond O8-H···O10 2.00 Å | 0.034 |
| 5 | C1-O2-C3-C4 0°; C5-C6-C7-O8 -2°; C6-C7-O8-H24 56°; C6-C7-C9-O10 73°; C7-C9-C11-S12 67°; hydrogen bond O8-H···O14 1.91 Å | 0.063 |

**CC[C@@H]1C(=O)NC(=O)[C@@H]1c1cccs1**

| conformer | shape | energy above the lowest (eV) |
| --- | --- | --- |
| 1 | C1-C2-C3-C4 -169°; C7-C9-C10-C11 128° | 0.000 |
| 2 | C1-C2-C3-C4 52°; C7-C9-C10-C11 -13° | 0.004 |
| 3 | C1-C2-C3-C4 -68°; C7-C9-C10-C11 -20° | 0.008 |
| 4 | C1-C2-C3-C4 58°; C7-C9-C10-C11 -175° | 0.030 |
| 5 | C1-C2-C3-C4 -75°; C7-C9-C10-C11 132° | 0.035 |